Computed isomers of C15H24N2S (isolated molecules, 298.15 K, machine-learned potential, ±0.3 kcal/mol)

isomer                                                         ΔH relative to the lowest isomer listed (kcal/mol)
C1C[C@@H]2C[C@@H]2[C@H](/N=N/[C@@H]2CC[C@H]3CCS[C@H]3C2)C1     0.0
C1C[C@@H]2C[C@@H]2[C@@H](/N=N/[C@@H]2CC[C@@H]3CCS[C@@H]3C2)C1  4.0
C1C[C@@H]2C[C@@H]2[C@H](/N=N/[C@H]2CC[C@@H]3CCS[C@@H]3C2)C1    4.3